Calculated conformers (isolated molecules, atoms numbered as in the SMILES, hydrogens last, ±0.4 kJ/mol):

**CSCC=C=CC(C)(C)C**

| conformer | shape | ΔE (kJ/mol) |
| --- | --- | --- |
| 1 | C1-S2-C3-C4 64°; S2-C3-C4-C5 -124°; C5-C6-C7-C8 119° | 0.00 |
| 2 | C1-S2-C3-C4 65°; S2-C3-C4-C5 -115°; C5-C6-C7-C8 -121° | 0.28 |
| 3 | C1-S2-C3-C4 -65°; S2-C3-C4-C5 -105°; C5-C6-C7-C8 0° | 6.46 |
| 4 | C1-S2-C3-C4 -76°; S2-C3-C4-C5 5°; C5-C6-C7-C8 -114° | 9.10 |

**CC/C=C/C[N+](=O)[O-]**

| conformer | shape | ΔE (kJ/mol) |
| --- | --- | --- |
| 1 | C1-C2-C3-C4 0°; C3-C4-C5-N6 -114°; C4-C5-N6-O7 -68° | 0.00 |
| 2 | C1-C2-C3-C4 -119°; C3-C4-C5-N6 -115°; C4-C5-N6-O7 -68° | 0.02 |
| 3 | C1-C2-C3-C4 119°; C3-C4-C5-N6 -115°; C4-C5-N6-O7 106° | 0.31 |
| 4 | C1-C2-C3-C4 0°; C3-C4-C5-N6 0°; C4-C5-N6-O7 -89° | 5.60 |

**CC(=O)O[C@H](C#N)CC(C)(C)C**

| conformer | shape | ΔE (kJ/mol) |
| --- | --- | --- |
| 1 | C1-C2-O4-C5 180°; C2-O4-C5-C6 -92°; O4-C5-C8-C9 -84°; C5-C8-C9-C10 173° | 0.00 |
| 2 | C1-C2-O4-C5 -179°; C2-O4-C5-C6 -153°; O4-C5-C8-C9 -161°; C5-C8-C9-C10 -178° | 0.82 |
| 3 | C1-C2-O4-C5 179°; C2-O4-C5-C6 -79°; O4-C5-C8-C9 -163°; C5-C8-C9-C10 62° | 1.97 |
| 4 | C1-C2-O4-C5 -178°; C2-O4-C5-C6 -153°; O4-C5-C8-C9 51°; C5-C8-C9-C10 -69° | 5.51 |
| 5 | C1-C2-O4-C5 179°; C2-O4-C5-C6 61°; O4-C5-C8-C9 -59°; C5-C8-C9-C10 -169° | 7.87 |

**O=C1O[C@H](O)C[C@H]1S**

| conformer | shape | ΔE (kJ/mol) |
| --- | --- | --- |
| 1 | O3-C4-O5-H10 60°; C6-C7-S8-H14 159° | 0.00 |
| 2 | O3-C4-O5-H10 70°; C6-C7-S8-H14 164° | 3.85 |
| 3 | O3-C4-O5-H10 -64°; C6-C7-S8-H14 163° | 8.58 |
| 4 | O3-C4-O5-H10 -68°; C6-C7-S8-H14 155° | 11.76 |
| 5 | O3-C4-O5-H10 70°; C6-C7-S8-H14 -58° | 12.60 |

**F[C@H]1CCCNC[C@H](/C=C\c2ccccc2)C1**

| conformer | shape | ΔE (kJ/mol) |
| --- | --- | --- |
| 1 | C7-C8-C9-C10 112°; C9-C10-C11-C12 49° | 0.00 |
| 2 | C7-C8-C9-C10 125°; C9-C10-C11-C12 43° | 0.91 |
| 3 | C7-C8-C9-C10 108°; C9-C10-C11-C12 139° | 1.40 |
| 4 | C7-C8-C9-C10 111°; C9-C10-C11-C12 -42° | 2.62 |

**FC(F)(F)c1cccc(/C=C/C2CCC2)c1**

| conformer | shape | ΔE (kJ/mol) |
| --- | --- | --- |
| 1 | F1-C2-C5-C6 152°; C8-C9-C10-C11 -13°; C10-C11-C12-C13 -129° | 0.00 |
| 2 | F1-C2-C5-C6 -38°; C8-C9-C10-C11 -14°; C10-C11-C12-C13 127° | 0.01 |
| 3 | F1-C2-C5-C6 158°; C8-C9-C10-C11 165°; C10-C11-C12-C13 -9° | 1.44 |
| 4 | F1-C2-C5-C6 34°; C8-C9-C10-C11 166°; C10-C11-C12-C13 10° | 1.57 |
| 5 | F1-C2-C5-C6 -28°; C8-C9-C10-C11 21°; C10-C11-C12-C13 -7° | 2.05 |